Reaction enthalpies from bond strengths, computed (isolated molecules, 298.15 K, bond dissociation enthalpies in kJ/mol, ±1.9 kJ/mol)

CC(C)CC(N)O + water (O) -> methanol (CO) + CCCC(N)O
Broken: C-C in CC(C)CC(N)O 365.9, O-H in water (O) 496.4
Formed: C-O in methanol (CO) 384.1, C-H in CCCC(N)O 411.0
ΔH = 862.3 - 795.1 = 67.2 kJ/mol

CC(N)(N)O + hydrogen fluoride (F) -> CC(N)(O)F + ammonia (N)
Broken: C-N in CC(N)(N)O 376.0, F-H in hydrogen fluoride (F) 570.3
Formed: C-F in CC(N)(O)F 506.9, N-H in ammonia (N) 448.6
ΔH = 946.3 - 955.5 = -9.2 kJ/mol

CC(N)(O)C#N + hydrogen fluoride (F) -> N#CC(N)(O)CF + hydrogen ([H][H])
Broken: C-H in CC(N)(O)C#N 435.5, F-H in hydrogen fluoride (F) 570.3
Formed: C-F in N#CC(N)(O)CF 475.4, H-H in hydrogen ([H][H]) 435.4
ΔH = 1005.8 - 910.8 = 95.0 kJ/mol

CC(N)(O)C(F)(F)F + hydrogen ([H][H]) -> water (O) + CC(N)C(F)(F)F
Broken: O-C in CC(N)(O)C(F)(F)F 385.5, H-H in hydrogen ([H][H]) 435.4
Formed: O-H in water (O) 496.4, C-H in CC(N)C(F)(F)F 386.3
ΔH = 820.9 - 882.7 = -61.8 kJ/mol